## Computed bond lengths and angles (gas phase, atoms numbered as in the SMILES, hydrogens last)

### CC(=O)NC[C@H]1SCCN[C@H]2N[C@@H](C(F)(F)F)C[C@]21N(C)C

bond: length (Å)
- C1-C2: 1.508
- C2=O3: 1.221
- C2-N4: 1.358
- N4-C5: 1.447
- C5-C6: 1.530
- C6-S7: 1.821
- S7-C8: 1.805
- C8-C9: 1.515
- C9-N10: 1.460
- N10-C11: 1.450
- C11-N12: 1.475
- N12-C13: 1.459
- C13-C14: 1.508
- C14-F15: 1.340
- C14-F16: 1.333
- C14-F17: 1.340
- C13-C18: 1.534
- C18-C19: 1.544
- C19-N20: 1.479
- N20-C21: 1.454
- N20-C22: 1.461
- C19-C6: 1.538
- C19-C11: 1.577
- C1-H23: 1.088
- C1-H24: 1.088
- C1-H25: 1.088
- N4-H26: 1.003
- C5-H27: 1.090
- C5-H28: 1.087
- C6-H29: 1.088
- C8-H30: 1.090
- C8-H31: 1.090
- C9-H32: 1.091
- C9-H33: 1.096
- N10-H34: 1.009
- C11-H35: 1.091
- N12-H36: 1.017
- C13-H37: 1.092
- C18-H38: 1.086
- C18-H39: 1.090
- C21-H40: 1.101
- C21-H41: 1.087
- C21-H42: 1.089
- C22-H43: 1.089
- C22-H44: 1.098
- C22-H45: 1.087

angle: value (degrees)
- C1-C2-O3: 121.9
- C1-C2-N4: 115.8
- O3-C2-N4: 122.2
- C2-N4-C5: 120.7
- N4-C5-C6: 112.7
- C5-C6-S7: 109.0
- C5-C6-C19: 112.1
- S7-C6-C19: 113.0
- C6-S7-C8: 99.5
- S7-C8-C9: 113.3
- C8-C9-N10: 112.9
- C9-N10-C11: 119.5
- N10-C11-N12: 115.2
- N10-C11-C19: 117.1

### CC(=O)NC[C@H]1SCCN[C@H]2N[C@@H](C(F)(F)F)C[C@@]21N(C)C

bond: length (Å)
- C1-C2: 1.507
- C2=O3: 1.222
- C2-N4: 1.358
- N4-C5: 1.448
- C5-C6: 1.540
- C6-S7: 1.823
- S7-C8: 1.811
- C8-C9: 1.541
- C9-N10: 1.456
- N10-C11: 1.438
- C11-N12: 1.465
- N12-C13: 1.459
- C13-C14: 1.507
- C14-F15: 1.345
- C14-F16: 1.333
- C14-F17: 1.338
- C13-C18: 1.550
- C18-C19: 1.550
- C19-N20: 1.471
- N20-C21: 1.453
- N20-C22: 1.460
- C19-C6: 1.547
- C19-C11: 1.571
- C1-H23: 1.089
- C1-H24: 1.088
- C1-H25: 1.086
- N4-H26: 1.004
- C5-H27: 1.088
- C5-H28: 1.086
- C6-H29: 1.092
- C8-H30: 1.090
- C8-H31: 1.091
- C9-H32: 1.092
- C9-H33: 1.089
- N10-H34: 1.016
- C11-H35: 1.093
- N12-H36: 1.012
- C13-H37: 1.092
- C18-H38: 1.088
- C18-H39: 1.090
- C21-H40: 1.085
- C21-H41: 1.088
- C21-H42: 1.100
- C22-H43: 1.087
- C22-H44: 1.097
- C22-H45: 1.088

angle: value (degrees)
- C1-C2-O3: 122.3
- C1-C2-N4: 116.0
- O3-C2-N4: 121.7
- C2-N4-C5: 120.3
- N4-C5-C6: 111.2
- C5-C6-S7: 107.3
- C5-C6-C19: 119.3
- S7-C6-C19: 114.5
- C6-S7-C8: 101.6
- S7-C8-C9: 115.2
- C8-C9-N10: 116.0
- C9-N10-C11: 113.8
- N10-C11-N12: 115.7
- N10-C11-C19: 113.3

### CC(=O)NCCO[C@H]1C[C@H](C(N)=O)[C@H](N(C)c2ccco2)C1

bond: length (Å)
- C1-C2: 1.510
- C2=O3: 1.219
- C2-N4: 1.358
- N4-C5: 1.444
- C5-C6: 1.509
- C6-O7: 1.414
- O7-C8: 1.425
- C8-C9: 1.536
- C9-C10: 1.542
- C10-C11: 1.521
- C11-N12: 1.359
- C11=O13: 1.219
- C10-C14: 1.554
- C14-N15: 1.470
- N15-C16: 1.453
- N15-C17: 1.378
- C17:C18: 1.363
- C18:C19: 1.436
- C19:C20: 1.349
- C20:O21: 1.377
- C14-C22: 1.526
- C22-C8: 1.516
- O21:C17: 1.362
- C1-H23: 1.087
- C1-H24: 1.088
- C1-H25: 1.087
- N4-H26: 1.004
- C5-H27: 1.092
- C5-H28: 1.088
- C6-H29: 1.095
- C6-H30: 1.096
- C8-H31: 1.093
- C9-H32: 1.088
- C9-H33: 1.088
- C10-H34: 1.087
- N12-H35: 1.005
- N12-H36: 1.005
- C14-H37: 1.095
- C16-H38: 1.088
- C16-H39: 1.097
- C16-H40: 1.084
- C18-H41: 1.074
- C19-H42: 1.075
- C20-H43: 1.073
- C22-H44: 1.091
- C22-H45: 1.088

angle: value (degrees)
- C1-C2-O3: 121.8
- C1-C2-N4: 115.4
- O3-C2-N4: 122.8
- C2-N4-C5: 122.6
- N4-C5-C6: 110.6
- C5-C6-O7: 107.4
- C6-O7-C8: 113.3
- O7-C8-C9: 112.0
- O7-C8-C22: 107.2
- C9-C8-C22: 104.0
- C8-C9-C10: 106.3
- C9-C10-C11: 111.1
- C9-C10-C14: 104.5
- C11-C10-C14: 109.0